Computed positions (nm) and forces (kJ/mol/nm, ±9), one bond to hydrogen stretched or pressed. Atoms in the order of the SMILES, hydrogens last

molecule              bond    relaxed length (nm)  length (nm)  force on H, away from its neighbour (kJ/mol/nm)  energy above the relaxed shape (kJ/mol)
CC#CC=C=Cc1ccc(N)cc1  C6–H18  0.1086               0.0956       6278                                             35.9

**CC#CC=C=Cc1ccc(N)cc1**

Positions:
C1 0.1290 -0.1203 0.5288
C2 0.1286 -0.0268 0.4169
C3 0.1281 0.0494 0.3232
C4 0.1260 0.1427 0.2150
C5 0.1394 0.1080 0.0889
C6 0.1508 0.0744 -0.0373
C7 0.0393 0.0390 -0.1262
C8 -0.0931 0.0350 -0.0816
C9 -0.1962 0.0015 -0.1675
C10 -0.1703 -0.0292 -0.3015
N11 -0.2739 -0.0690 -0.3863
C12 -0.0385 -0.0256 -0.3466
C13 0.0645 0.0080 -0.2598
H14 0.0552 -0.1989 0.5135
H15 0.1054 -0.0692 0.6219
H16 0.2266 -0.1672 0.5395
H17 0.1124 0.2475 0.2396
H18 0.2384 0.0723 -0.0755
H19 -0.1149 0.0583 0.0217
H20 -0.2981 -0.0019 -0.1310
H21 -0.2556 -0.0535 -0.4840
H22 -0.3646 -0.0342 -0.3601
H23 -0.0166 -0.0497 -0.4499
H24 0.1663 0.0103 -0.2966

Forces:
C1 -10 -26 -13
C2 -4 18 -18
C3 -4 -26 39
C4 4 0 -49
C5 -122 26 131
C6 -5527 120 2351
C7 -104 13 90
C8 -14 -13 -31
C9 0 -12 -26
C10 -6 7 7
N11 5 4 14
C12 -32 -8 -5
C13 41 13 14
H14 10 13 2
H15 0 7 9
H16 5 2 2
H17 2 4 6
H18 5745 -147 -2528
H19 1 5 18
H20 -4 2 8
H21 -3 0 -11
H22 11 0 -2
H23 8 -2 0
H24 -1 -1 -10